# Conformers, calculated (gas phase, atoms numbered as in the SMILES, hydrogens last, ±0.1 kcal/mol)

## CCOc1ccccc1C#N

| conformer | shape | ΔE (kcal/mol) |
| --- | --- | --- |
| 1 | C1-C2-O3-C4 -180°; C2-O3-C4-C5 0° | 0.00 |
| 2 | C1-C2-O3-C4 78°; C2-O3-C4-C5 4° | 1.20 |
| 3 | C1-C2-O3-C4 174°; C2-O3-C4-C5 103° | 2.43 |
| 4 | C1-C2-O3-C4 75°; C2-O3-C4-C5 -111° | 2.95 |

## CCOc1ccccc1C(=O)Nc1ccccc1

| conformer | shape | ΔE (kcal/mol) |
| --- | --- | --- |
| 1 | C1-C2-O3-C4 180°; C2-O3-C4-C5 0°; C8-C9-C10-O11 0°; C9-C10-N12-C13 -180°; C10-N12-C13-C14 0° | 0.00 |
| 2 | C1-C2-O3-C4 178°; C2-O3-C4-C5 88°; C8-C9-C10-O11 -16°; C9-C10-N12-C13 -179°; C10-N12-C13-C14 177° | 1.48 |
| 3 | C1-C2-O3-C4 -71°; C2-O3-C4-C5 -68°; C8-C9-C10-O11 13°; C9-C10-N12-C13 -177°; C10-N12-C13-C14 177° | 1.75 |
| 4 | C1-C2-O3-C4 63°; C2-O3-C4-C5 44°; C8-C9-C10-O11 -8°; C9-C10-N12-C13 180°; C10-N12-C13-C14 -1° | 1.93 |

## CCOc1ccccc1[C@H](C(F)F)[C@@]1(F)CC[C@H](C(F)F)CC1

| conformer | shape | ΔE (kcal/mol) |
| --- | --- | --- |
| 1 | C1-C2-O3-C4 -178°; C2-O3-C4-C5 -77°; C8-C9-C10-C11 57°; C9-C10-C11-F12 -59°; C9-C10-C14-F15 -174°; C10 on C14 equatorial; F15 on C14 axial; C19 on C18 equatorial | 0.00 |
| 2 | C1-C2-O3-C4 177°; C2-O3-C4-C5 4°; C8-C9-C10-C11 -134°; C9-C10-C11-F12 151°; C9-C10-C14-F15 -179°; C10 on C14 equatorial; F15 on C14 axial; C19 on C18 equatorial | 0.28 |
| 3 | C1-C2-O3-C4 -75°; C2-O3-C4-C5 -9°; C8-C9-C10-C11 60°; C9-C10-C11-F12 -68°; C9-C10-C14-F15 57°; C10 on C14 equatorial; F15 on C14 axial; C19 on C18 equatorial | 1.01 |
| 4 | C1-C2-O3-C4 177°; C2-O3-C4-C5 6°; C8-C9-C10-C11 -98°; C9-C10-C11-F12 61°; C9-C10-C14-F15 -147°; C10 on C14 equatorial; F15 on C14 axial; C19 on C18 equatorial | 1.60 |
| 5 | C1-C2-O3-C4 178°; C2-O3-C4-C5 -63°; C8-C9-C10-C11 52°; C9-C10-C11-F12 47°; C9-C10-C14-F15 -66°; C10 on C14 equatorial; F15 on C14 axial; C19 on C18 equatorial | 3.34 |

## CCOc1ccccc1[C@H](C(F)F)[C@@]1(F)CC[C@@H](C(F)F)CC1

| conformer | shape | ΔE (kcal/mol) |
| --- | --- | --- |
| 1 | C1-C2-O3-C4 -179°; C2-O3-C4-C5 -2°; C8-C9-C10-C11 70°; C9-C10-C11-F12 -52°; C9-C10-C14-F15 79°; C10 on C14 axial; F15 on C14 equatorial; C19 on C18 equatorial | 0.00 |
| 2 | C1-C2-O3-C4 78°; C2-O3-C4-C5 4°; C8-C9-C10-C11 66°; C9-C10-C11-F12 -65°; C9-C10-C14-F15 63°; C10 on C14 axial; F15 on C14 equatorial; C19 on C18 equatorial | 1.57 |
| 3 | C1-C2-O3-C4 179°; C2-O3-C4-C5 2°; C8-C9-C10-C11 46°; C9-C10-C11-F12 171°; C9-C10-C14-F15 -147°; C10 on C14 axial; F15 on C14 equatorial; C19 on C18 equatorial | 4.32 |
| 4 | C1-C2-O3-C4 -78°; C2-O3-C4-C5 -5°; C8-C9-C10-C11 49°; C9-C10-C11-F12 54°; C9-C10-C14-F15 -174° | 5.00 |
| 5 | C1-C2-O3-C4 -176°; C2-O3-C4-C5 -6°; C8-C9-C10-C11 67°; C9-C10-C11-F12 57°; C9-C10-C14-F15 68° | 5.21 |

## CCOc1ccccc1C(C)(C)C

| conformer | shape | ΔE (kcal/mol) |
| --- | --- | --- |
| 1 | C1-C2-O3-C4 -180°; C2-O3-C4-C5 0°; C8-C9-C10-C11 0° | 0.00 |
| 2 | C1-C2-O3-C4 76°; C2-O3-C4-C5 7°; C8-C9-C10-C11 0° | 1.37 |
| 3 | C1-C2-O3-C4 -180°; C2-O3-C4-C5 0°; C8-C9-C10-C11 -180° | 3.86 |

## CCOc1ccccc1C(C)=O

| conformer | shape | ΔE (kcal/mol) |
| --- | --- | --- |
| 1 | C1-C2-O3-C4 178°; C2-O3-C4-C5 0°; C8-C9-C10-C11 158° | 0.00 |
| 2 | C1-C2-O3-C4 -78°; C2-O3-C4-C5 -4°; C8-C9-C10-C11 -158° | 1.30 |